Calculated bonds broken and formed (gas phase, 298.15 K, bond dissociation enthalpies in kJ/mol, from a machine-learned potential, ±3 kJ/mol)

CS(=O)(=O)CC(O)(C#N)C(F)(F)F + hydrogen peroxide (OO) -> CS(=O)(=O)O + N#CC(O)(CO)C(F)(F)F: ΔH -266.8 kJ/mol
  broken: S-C in CS(=O)(=O)CC(O)(C#N)C(F)(F)F 303.7, O-O in hydrogen peroxide (OO) 209.5
  formed: S-O in CS(=O)(=O)O 378.3, C-O in N#CC(O)(CO)C(F)(F)F 401.7